Calculated forces (±0.009 eV/Å), one bond to hydrogen stretched or pressed. Atoms in the order of the SMILES, hydrogens last

molecule,bond,relaxed length (Å),length (Å),"force on H, away from its neighbour (eV/Å)",energy above the relaxed shape (eV)
C#C[C@@H](Cl)CS(C)(=O)=O,C1–H10,1.062,1.381,-5.508,1.173